**Conformers, calculated (gas phase, atoms numbered as in the SMILES, hydrogens last, ±0.1 kcal/mol)**

CN(C)CC(=O)c1ccc(C=O)[nH]1

{"conformer": "1", "shape": "C1-N2-C4-C5 -170°; N2-C4-C5-O6 -144°; C4-C5-C7-C8 171°; C9-C10-C11-O12 179°; hydrogen bond N13-H···N2 2.06 Å", "delta_e_kcal_per_mol": 0.00}
{"conformer": "2", "shape": "C1-N2-C4-C5 -65°; N2-C4-C5-O6 136°; C4-C5-C7-C8 1°; C9-C10-C11-O12 180°", "delta_e_kcal_per_mol": 1.12}
{"conformer": "3", "shape": "C1-N2-C4-C5 -65°; N2-C4-C5-O6 0°; C4-C5-C7-C8 0°; C9-C10-C11-O12 -180°", "delta_e_kcal_per_mol": 2.36}
{"conformer": "4", "shape": "C1-N2-C4-C5 -167°; N2-C4-C5-O6 2°; C4-C5-C7-C8 1°; C9-C10-C11-O12 -180°", "delta_e_kcal_per_mol": 2.61}

CO[C@H](N)CCN

{"conformer": "1", "shape": "C1-O2-C3-N4 -159°; O2-C3-N4-H12 -66°; O2-C3-C5-C6 -173°; C3-C5-C6-N7 -75°; C5-C6-N7-H18 63°; hydrogen bond N7-H···N4 2.28 Å", "delta_e_kcal_per_mol": 0.00}
{"conformer": "2", "shape": "C1-O2-C3-N4 -167°; O2-C3-N4-H12 -63°; O2-C3-C5-C6 61°; C3-C5-C6-N7 -72°; C5-C6-N7-H18 -177°; hydrogen bond N7-H···O2 2.25 Å", "delta_e_kcal_per_mol": 0.51}
{"conformer": "3", "shape": "C1-O2-C3-N4 -163°; O2-C3-N4-H12 -65°; O2-C3-C5-C6 174°; C3-C5-C6-N7 54°; C5-C6-N7-H18 -77°", "delta_e_kcal_per_mol": 0.55}
{"conformer": "4", "shape": "C1-O2-C3-N4 -158°; O2-C3-N4-H12 -61°; O2-C3-C5-C6 -170°; C3-C5-C6-N7 -73°; C5-C6-N7-H18 48°", "delta_e_kcal_per_mol": 0.69}
{"conformer": "5", "shape": "C1-O2-C3-N4 -160°; O2-C3-N4-H12 -61°; O2-C3-C5-C6 -172°; C3-C5-C6-N7 176°; C5-C6-N7-H18 65°", "delta_e_kcal_per_mol": 1.23}

C=C(C)[C@H](O)/C=C/OC

{"conformer": "1", "shape": "C1-C2-C4-O5 11°; C2-C4-O5-H16 -167°; C2-C4-C6-C7 -121°; C6-C7-O8-C9 1°", "delta_e_kcal_per_mol": 0.00}
{"conformer": "2", "shape": "C1-C2-C4-O5 -114°; C2-C4-O5-H16 51°; C2-C4-C6-C7 -117°; C6-C7-O8-C9 0°", "delta_e_kcal_per_mol": 0.82}
{"conformer": "3", "shape": "C1-C2-C4-O5 -132°; C2-C4-O5-H16 -80°; C2-C4-C6-C7 -10°; C6-C7-O8-C9 0°", "delta_e_kcal_per_mol": 1.75}
{"conformer": "4", "shape": "C1-C2-C4-O5 -126°; C2-C4-O5-H16 -67°; C2-C4-C6-C7 137°; C6-C7-O8-C9 0°", "delta_e_kcal_per_mol": 2.03}
{"conformer": "5", "shape": "C1-C2-C4-O5 120°; C2-C4-O5-H16 171°; C2-C4-C6-C7 106°; C6-C7-O8-C9 1°", "delta_e_kcal_per_mol": 2.20}

C[C@H]1C[C@H](OC(=O)c2cc([N+](=O)[O-])ccc2CCO)C[C@H]1B(O)O

{"conformer": "1", "shape": "C3-C4-O5-C6 169°; C4-O5-C6-O7 1°; O5-C6-C8-C9 168°; C9-C10-N11-O12 1°; C15-C16-C17-C18 -93°", "delta_e_kcal_per_mol": 0.00}
{"conformer": "2", "shape": "C3-C4-O5-C6 168°; C4-O5-C6-O7 -5°; O5-C6-C8-C9 -21°; C9-C10-N11-O12 -179°; C15-C16-C17-C18 -90°", "delta_e_kcal_per_mol": 1.21}
{"conformer": "3", "shape": "C3-C4-O5-C6 171°; C4-O5-C6-O7 -1°; O5-C6-C8-C9 -17°; C9-C10-N11-O12 -1°; C15-C16-C17-C18 -94°", "delta_e_kcal_per_mol": 1.46}
{"conformer": "4", "shape": "C3-C4-O5-C6 171°; C4-O5-C6-O7 -2°; O5-C6-C8-C9 -18°; C9-C10-N11-O12 -180°; C15-C16-C17-C18 -92°", "delta_e_kcal_per_mol": 2.32}
{"conformer": "5", "shape": "C3-C4-O5-C6 76°; C4-O5-C6-O7 -2°; O5-C6-C8-C9 40°; C9-C10-N11-O12 180°; C15-C16-C17-C18 -93°", "delta_e_kcal_per_mol": 2.86}